Enthalpies of isomers, computed (gas phase, 298.15 K)

**C9H9N (±0.5 kcal/mol)**

isomer: enthalpy above the lowest of these (kcal/mol)
Cc1cccc(CC#N)c1: 0.0
C=Cc1ccncc1C=C: 26.1
CC#Cc1ccc(N)cc1: 27.6
NC=C=Cc1ccccc1: 33.6
C#Cc1ccnc(CC)c1: 35.8
Nc1ccc(C2=CC2)cc1: 47.9
C#CCc1ccc(C=C)[nH]1: 51.8
C#C[C@H]1CCC=C1CC#N: 52.1

**C19H31N3O (±0.3 kcal/mol)**

C[C@H]([C@H]1CC[C@@H]2CCC[C@@]23CCCCC[C@@H]13)n1cnnc1CO: 0.0
C[C@H]([C@H]1CC[C@H]2CCC[C@]23CCCCC[C@H]13)n1cnnc1CO: 3.9
C[C@H]([C@H]1CC[C@H]2CCC[C@@]23CCCCC[C@@H]13)n1cnnc1CO: 9.2
C[C@H]([C@H]1CC[C@H]2CCC[C@@]23CCCCC[C@H]13)n1cnnc1CO: 11.7

**C9H13BO4 (±0.6 kcal/mol)**

Cc1ccc(CC(O)(O)B(O)O)cc1: 0.0
COc1ccc(C[C@H](O)B(O)O)cc1: 15.6
OCCc1cccc(OCB(O)O)c1: 17.5

**C8H19BN2O2 (±0.2 kcal/mol)**

CC(C)(CB(O)O)[C@H]1CNC[C@@H]1N: 0.0
CC(C)(CB(O)O)[C@H]1CNC[C@H]1N: 7.7

**C4H7ClOSi (±0.3 kcal/mol)**

CC#CCO[SiH2]Cl: 0.0
O=C[C@H]([SiH3])/C=C\Cl: 36.7
O=C=C(C[SiH3])CCl: 39.4
O=C[C@H](Cl)/C=C/[SiH3]: 40.2

**C6H9F3N2O3 (±0.6 kcal/mol)**

CC(=O)O[C@H](N)C(=O)NCC(F)(F)F: 0.0
CC(=O)NCOC(=O)[C@H](N)C(F)(F)F: 5.1
CC(=O)N[C@H](N)C(=O)OCC(F)(F)F: 7.0
COC(=O)[C@H](N)C(=O)NCC(F)(F)F: 7.6
COC(=O)CNC(=O)[C@H](N)C(F)(F)F: 9.0
COC(=O)N1CCN[C@H]1OC(F)(F)F: 15.9
N[C@H]1CO[C@H](OC(F)(F)F)[C@@H]1/C=N/O: 65.4
O/N=C/[C@H]1CCO[C@H](OC(F)(F)F)N1: 66.1
N[C@H]1CCO[C@@H]([N+](=O)[O-])[C@@H]1C(F)(F)F: 88.7

**C13H16O2 (±0.2 kcal/mol)**

CC(=O)CCO/C=C\c1ccc(C)cc1: 0.0
CC(=O)CCO/C=C/c1ccc(C)cc1: 0.1

**C18H28N2S (±0.3 kcal/mol)**

C(#C[C@H]1S[C@H]1/C=N/[C@H]1CCCCNCC1)C1CCCCC1: 0.0
C(#C[C@H]1S[C@H]1/C=N/[C@@H]1CCCCNCC1)C1CCCCC1: 0.6
C(#C[C@H]1S[C@@H]1/C=N/[C@H]1CCCCNCC1)C1CCCCC1: 2.1
C(#C[C@H]1S[C@H]1/C=N\[C@@H]1CCCCNCC1)C1CCCCC1: 3.6